Conformers, calculated (gas phase, atoms numbered as in the SMILES, hydrogens last, ±0.1 kcal/mol)

**C#CCC(OC)(OC)[C@H]1CO1**

conformer: shape, ΔE (kcal/mol)
- 1: C2-C3-C4-O5 52°; C3-C4-O5-C6 55°; C3-C4-O7-C8 176°; C3-C4-C9-C10 94°, 0.00
- 2: C2-C3-C4-O5 -44°; C3-C4-O5-C6 -55°; C3-C4-O7-C8 -171°; C3-C4-C9-C10 -11°, 0.53
- 3: C2-C3-C4-O5 65°; C3-C4-O5-C6 -178°; C3-C4-O7-C8 -57°; C3-C4-C9-C10 -133°, 1.21
- 4: C2-C3-C4-O5 54°; C3-C4-O5-C6 51°; C3-C4-O7-C8 -166°; C3-C4-C9-C10 -111°, 1.53
- 5: C2-C3-C4-O5 -45°; C3-C4-O5-C6 -179°; C3-C4-O7-C8 -56°; C3-C4-C9-C10 -132°, 2.35

**OCSC[C@H]1CO1**

- 1: H8-O1-C2-S3 -57°; O1-C2-S3-C4 86°; C2-S3-C4-C5 -80°; S3-C4-C5-C6 -20°; hydrogen bond O1-H···O7 1.87 Å, 0.00
- 2: H8-O1-C2-S3 -85°; O1-C2-S3-C4 51°; C2-S3-C4-C5 56°; S3-C4-C5-C6 -150°; hydrogen bond O1-H···O7 2.03 Å, 1.38
- 3: H8-O1-C2-S3 25°; O1-C2-S3-C4 50°; C2-S3-C4-C5 -96°; S3-C4-C5-C6 -28°; hydrogen bond O1-H···O7 1.94 Å, 1.96
- 4: H8-O1-C2-S3 55°; O1-C2-S3-C4 67°; C2-S3-C4-C5 79°; S3-C4-C5-C6 -147°, 2.55
- 5: H8-O1-C2-S3 52°; O1-C2-S3-C4 74°; C2-S3-C4-C5 -73°; S3-C4-C5-C6 98°, 3.07

**C#C[C@H](C=C)Sc1nncnc1NC(=O)[C@]12CCNC[C@@H]1CCO2**

- 1: C2-C3-C4-C5 129°; C2-C3-S6-C7 -162°; C3-S6-C7-N8 11°; N11-C12-N13-C14 -120°; C12-N13-C14-O15 -8°; C14 on C16 axial; O24 on C16 equatorial; C22 on C21 equatorial, 0.00
- 2: C2-C3-C4-C5 -4°; C2-C3-S6-C7 51°; C3-S6-C7-N8 84°; N11-C12-N13-C14 -34°; C12-N13-C14-O15 -3°; C14 on C16 axial; O24 on C16 equatorial; C22 on C21 equatorial; hydrogen bond N13-H···O24 2.03 Å, 0.13
- 3: C2-C3-C4-C5 132°; C2-C3-S6-C7 -51°; C3-S6-C7-N8 -74°; N11-C12-N13-C14 14°; C12-N13-C14-O15 -8°; C14 on C16 axial; O24 on C16 equatorial; C22 on C21 equatorial; hydrogen bond N13-H···O24 2.03 Å, 0.95
- 4: C2-C3-C4-C5 120°; C2-C3-S6-C7 43°; C3-S6-C7-N8 81°; N11-C12-N13-C14 -34°; C12-N13-C14-O15 1°; C14 on C16 axial; O24 on C16 equatorial; C22 on C21 equatorial; hydrogen bond N13-H···O24 2.03 Å, 1.03
- 5: C2-C3-C4-C5 132°; C2-C3-S6-C7 -29°; C3-S6-C7-N8 122°; N11-C12-N13-C14 -18°; C12-N13-C14-O15 0°; C14 on C16 axial; O24 on C16 equatorial; C22 on C21 equatorial, 1.81

**C#C[C@H](C=C)Sc1nncnc1NC(=O)[C@@]12CCNC[C@H]1CCO2**

- 1: C2-C3-C4-C5 -7°; C2-C3-S6-C7 -71°; C3-S6-C7-N8 -20°; N11-C12-N13-C14 -7°; C12-N13-C14-O15 -3°; C14 on C16 axial; O24 on C16 equatorial; C22 on C21 equatorial; hydrogen bond N13-H···O24 1.96 Å, 0.00
- 2: C2-C3-C4-C5 -2°; C2-C3-S6-C7 60°; C3-S6-C7-N8 83°; N11-C12-N13-C14 3°; C12-N13-C14-O15 3°; C14 on C16 axial; O24 on C16 equatorial; C22 on C21 equatorial; hydrogen bond N13-H···O24 2.01 Å, 0.94
- 3: C2-C3-C4-C5 -6°; C2-C3-S6-C7 -65°; C3-S6-C7-N8 -38°; N11-C12-N13-C14 -140°; C12-N13-C14-O15 -1°; hydrogen bond N13-H···N19 1.90 Å, 2.18
- 4: C2-C3-C4-C5 133°; C2-C3-S6-C7 -53°; C3-S6-C7-N8 -64°; N11-C12-N13-C14 -2°; C12-N13-C14-O15 -6°; hydrogen bond N13-H···O24 1.98 Å; hydrogen bond N19-H···O15 2.20 Å, 3.83
- 5: C2-C3-C4-C5 132°; C2-C3-S6-C7 -69°; C3-S6-C7-N8 -10°; N11-C12-N13-C14 -34°; C12-N13-C14-O15 -4°; hydrogen bond N13-H···N19 1.84 Å, 4.48

**Cc1ccc([C@H](CO)CF)cc1**

- 1: C4-C5-C6-C7 -117°; C5-C6-C7-O8 61°; C6-C7-O8-H21 -57°; C5-C6-C9-F10 -175°, 0.00
- 2: C4-C5-C6-C7 57°; C5-C6-C7-O8 164°; C6-C7-O8-H21 53°; C5-C6-C9-F10 180°, 0.14
- 3: C4-C5-C6-C7 -135°; C5-C6-C7-O8 -77°; C6-C7-O8-H21 -82°; C5-C6-C9-F10 176°, 0.48
- 4: C4-C5-C6-C7 -117°; C5-C6-C7-O8 59°; C6-C7-O8-H21 -54°; C5-C6-C9-F10 -62°, 1.04
- 5: C4-C5-C6-C7 -120°; C5-C6-C7-O8 174°; C6-C7-O8-H21 -176°; C5-C6-C9-F10 -61°, 1.52

**CS(=O)(=O)/C=C/[C@H]1O[C@H]2[C@H](SC[C@@H]2NO)[C@H]1CC(=O)c1cnoc1**

- 1: C1-S2-C5-C6 -118°; C5-C6-C7-O8 -6°; C12-C13-N14-O15 63°; C13-N14-O15-H37 125°; C10-C16-C17-C18 -70°, 0.00
- 2: C1-S2-C5-C6 -118°; C5-C6-C7-O8 -5°; C12-C13-N14-O15 -72°; C13-N14-O15-H37 126°; C10-C16-C17-C18 -69°, 1.37
- 3: C1-S2-C5-C6 -110°; C5-C6-C7-O8 -1°; C12-C13-N14-O15 75°; C13-N14-O15-H37 -128°; C10-C16-C17-C18 52°, 1.41
- 4: C1-S2-C5-C6 118°; C5-C6-C7-O8 1°; C12-C13-N14-O15 63°; C13-N14-O15-H37 125°; C10-C16-C17-C18 -70°, 1.47
- 5: C1-S2-C5-C6 -123°; C5-C6-C7-O8 -10°; C12-C13-N14-O15 -86°; C13-N14-O15-H37 105°; C10-C16-C17-C18 -69°, 1.50